# Calculated reaction enthalpies from bond strengths (gas phase, 298.15 K, bond dissociation enthalpies in kcal/mol, machine-learned potential, ±0.6 kcal/mol)

O=C1CC(c2ccc(C(F)(F)F)cc2)C(=O)N1 + F (hydrogen fluoride) -> O=C1NC(=O)C(c2ccc(C(F)(F)F)cc2)C1F + [H][H] (hydrogen)
Broken: C-H in O=C1CC(c2ccc(C(F)(F)F)cc2)C(=O)N1 94.9, F-H in F (hydrogen fluoride) 136.3
Formed: C-F in O=C1NC(=O)C(c2ccc(C(F)(F)F)cc2)C1F 102.3, H-H in [H][H] (hydrogen) 104.1
ΔH = 231.2 - 206.4 = 24.8 kcal/mol

O=C1CC(c2ccc(Cl)cc2)C(=O)N1 + O (water) -> Oc1ccc(Cl)cc1 + O=C1CCC(=O)N1
Broken: C-C in O=C1CC(c2ccc(Cl)cc2)C(=O)N1 96.2, O-H in O (water) 118.6
Formed: C-O in Oc1ccc(Cl)cc1 111.5, C-H in O=C1CCC(=O)N1 95.0
ΔH = 214.8 - 206.5 = 8.3 kcal/mol